Molecules in contact, calculated (isolated molecules, best geometry found, against the relaxed molecules far apart, machine-learned potential, ±0.1 kcal/mol)

{"pair": "CBC(C)C with c1ccsc1", "binding_energy_kcal_per_mol": 4.5, "closest_contact": "H···H 2.58 Å"}